## Torsional profiles (computed, isolated molecules, the rest relaxed at each angle, atoms numbered as in the SMILES, hydrogens last, ±0.004 eV)

### CC(C)(C)c1ccon1

| C1-C2-C5-C6 angle (degrees) | torsional energy (eV) |
| --- | --- |
| -150 | 0.020 |
| -120 | 0.030 |
| -90 | 0.020 |
| -60 | 0.000 |
| -30 | 0.020 |
| 0 | 0.030 |
| 30 | 0.020 |
| 60 | 0.000 |
| 90 | 0.020 |
| 120 | 0.030 |
| 150 | 0.020 |
| 180 | 0.000 |

### O=c1cc([C@@H]2CO2)oc2ccccc12

| C3-C4-C5-C6 angle (degrees) | torsional energy (eV) |
| --- | --- |
| -150 | 0.000 |
| -120 | 0.062 |
| -90 | 0.153 |
| -60 | 0.116 |
| -30 | 0.080 |
| 0 | 0.091 |
| 30 | 0.048 |
| 60 | 0.000 |
| 90 | 0.035 |
| 120 | 0.125 |
| 150 | 0.129 |
| 180 | 0.036 |

### COC(=O)[C@@H]1CCC(=O)N1

| O2-C3-C5-C6 angle (degrees) | torsional energy (eV) |
| --- | --- |
| -150 | 0.043 |
| -120 | 0.038 |
| -90 | 0.004 |
| -60 | 0.006 |
| -30 | 0.044 |
| 0 | 0.069 |
| 30 | 0.055 |
| 60 | 0.036 |
| 90 | 0.022 |
| 120 | 0.021 |
| 150 | 0.018 |
| 180 | 0.019 |

### N#CC[C@@H](N)C#N

| C2-C3-C4-N5 angle (degrees) | torsional energy (eV) |
| --- | --- |
| -150 | 0.156 |
| -120 | 0.239 |
| -90 | 0.111 |
| -60 | 0.000 |
| -30 | 0.094 |
| 0 | 0.219 |
| 30 | 0.137 |
| 60 | 0.038 |
| 90 | 0.101 |
| 120 | 0.172 |
| 150 | 0.088 |
| 180 | 0.042 |